Electron affinities of radicals (calculated, isolated molecules, 298.15 K, machine-learned potential, ±2 kJ/mol):

| radical | anion | electron affinity (kJ/mol) |
| --- | --- | --- |
| [O]CC1(F)CSCC1NNC=NO | [O-]CC1(F)CSCC1NNC=NO | 290.2 |
| OCC1(F)CSCC1[N]NC=NO | OCC1(F)CSCC1[N-]NC=NO | 169.1 |
| OCC1(F)CSCC1N[N]C=NO | OCC1(F)CSCC1N[N-]C=NO | 197.5 |
| [O]N=CNNC1CSCC1(F)CO | [O-]N=CNNC1CSCC1(F)CO | 214.9 |
| [O]CC12CCCSC1CCCS2 | [O-]CC12CCCSC1CCCS2 | 228.0 |